Vibrations of C#C[C@@H]1CCO[C@@H]1[C@H](F)n1ccnc1, C10H11FN2O (calculated, isolated molecules, harmonic)

Harmonic vibrations (cm^-1): 52, 65, 106, 120, 137, 148, 205, 223, 266, 278, 340, 458, 493, 495, 570, 617, 652, 660, 666, 669, 737, 766, 816, 828, 849, 883, 902, 915, 936, 963, 1022, 1043, 1058, 1084, 1090, 1112, 1127, 1134, 1164, 1199, 1244, 1255, 1298, 1299, 1312, 1315, 1328, 1356, 1376, 1400, 1402, 1419, 1460, 1504, 1530, 1533, 1551, 2175, 3039, 3047, 3066, 3082, 3101, 3111, 3141, 3260, 3262, 3300, 3458
Zero-point energy: 523.2 kJ/mol
Entropy at 298.15 K (vibrations below 60 cm^-1 counted as 60): 456.6 J/(mol K)
Rotational constants (GHz): 0.885, 0.682, 0.608